Electron affinities of radicals (computed, isolated molecules, 298.15 K, ±0.6 kcal/mol)

| radical | anion | electron affinity (kcal/mol) |
| --- | --- | --- |
| [CH2]C(=O)CC(=O)Cc1ccccc1 | [CH2-]C(=O)CC(=O)Cc1ccccc1 | 56.2 |
| CC(=O)[CH]C(=O)Cc1ccccc1 | CC(=O)[CH-]C(=O)Cc1ccccc1 | 69.1 |
| CC(=O)CC(=O)[CH]c1ccccc1 | CC(=O)CC(=O)[CH-]c1ccccc1 | 55.8 |